Relaxed molecules, calculated positions (Å). Atoms in the order of the SMILES, hydrogens last

atom x y z
C1 0.54 1.98 -0.58
C2 -0.42 1.89 0.60
C3 -0.13 2.99 1.62
C4 -0.33 0.52 1.26
O5 -1.25 0.52 2.36
C6 -0.68 -0.60 0.32
C7 0.15 -1.59 0.02
C8 -0.19 -2.70 -0.92
C9 0.78 -2.81 -2.06
O10 1.83 -2.23 -2.15
O11 0.34 -3.68 -3.00
H12 1.57 1.82 -0.24
H13 0.33 1.24 -1.34
H14 0.49 2.97 -1.03
H15 -1.45 2.01 0.24
H16 -0.82 2.95 2.45
H17 0.89 2.89 2.00
H18 -0.21 3.97 1.14
H19 0.69 0.37 1.63
H20 -1.27 -0.36 2.73
H21 -1.67 -0.56 -0.11
H22 1.15 -1.61 0.44
H23 -0.18 -3.67 -0.41
H24 -1.20 -2.59 -1.33
H25 1.02 -3.71 -3.68

Bonds of each atom but hydrogen, with their lengths:
C1: C2 1.52, H12 1.10, H13 1.08, H14 1.09
C2: C1 1.52, C3 1.53, C4 1.52, H15 1.10
C3: C2 1.53, H16 1.08, H17 1.09, H18 1.09
C4: C2 1.52, O5 1.43, C6 1.50, H19 1.10
O5: C4 1.43, H20 0.95
C6: C4 1.50, C7 1.33, H21 1.08
C7: C6 1.33, C8 1.49, H22 1.08
C8: C7 1.49, C9 1.50, H23 1.10, H24 1.10
C9: C8 1.50, O10 1.20, O11 1.35
O10: C9 1.20
O11: C9 1.35, H25 0.96

Double bonds: C6=C7, C9=O10

SMILES: CC(C)[C@@H](O)/C=C/CC(=O)O

---

atom x y z
C1 2.50 0.89 -1.31
C2 1.18 1.02 -1.08
C3 0.45 2.13 -1.70
C4 -0.61 2.82 -1.25
S5 -1.51 2.71 0.25
C6 0.46 0.02 -0.25
C7 -0.77 -0.49 -0.66
C8 -1.44 -1.45 0.09
C9 -0.89 -1.92 1.29
N10 -1.60 -2.83 2.08
C11 0.33 -1.40 1.71
C12 0.99 -0.45 0.95
H13 3.03 1.61 -1.91
H14 3.06 0.06 -0.90
H15 0.85 2.47 -2.65
H16 -1.00 3.62 -1.86
H17 -0.82 1.72 0.82
H18 -1.22 -0.13 -1.58
H19 -2.39 -1.83 -0.25
H20 -2.25 -3.40 1.57
H21 -1.02 -3.38 2.69
H22 0.76 -1.74 2.65
H23 1.93 -0.05 1.30

Bonds of each atom but hydrogen, with their lengths:
C1: C2 1.35, H13 1.08, H14 1.08
C2: C1 1.35, C3 1.47, C6 1.49
C3: C2 1.47, C4 1.34, H15 1.09
C4: C3 1.34, S5 1.75, H16 1.08
S5: C4 1.75, H17 1.33
C6: C2 1.49, C7 1.39, C12 1.39
C7: C6 1.39, C8 1.39, H18 1.09
C8: C7 1.39, C9 1.40, H19 1.08
C9: C8 1.40, N10 1.40, C11 1.39
N10: C9 1.40, H20 1.00, H21 1.01
C11: C9 1.39, C12 1.38, H22 1.09
C12: C6 1.39, C11 1.38, H23 1.08

Double bonds: C1=C2, C3=C4
Aromatic bonds: C6:C7, C6:C12, C7:C8, C8:C9, C9:C11, C11:C12

SMILES: C=C(/C=C\S)c1ccc(N)cc1

---

atom x y z
C1 -2.08 -0.30 1.87
C2 -0.87 -0.22 1.31
C3 -0.22 1.09 1.17
C4 0.84 1.48 0.44
C5 1.63 0.70 -0.56
C6 1.16 1.03 -1.98
O7 -0.18 0.62 -2.19
C8 -0.18 -1.46 0.86
C9 -0.56 -2.15 -0.37
O10 -0.94 -2.66 0.91
H11 -2.60 0.59 2.21
H12 -2.57 -1.26 1.98
H13 -0.70 1.87 1.76
H14 1.11 2.52 0.51
H15 2.69 0.97 -0.48
H16 1.55 -0.38 -0.42
H17 1.27 2.10 -2.17
H18 1.76 0.49 -2.71
H19 -0.72 1.02 -1.50
H20 0.84 -1.58 1.21
H21 0.17 -2.74 -0.91
H22 -1.37 -1.74 -0.96

Bonds of each atom but hydrogen, with their lengths:
C1: C2 1.34, H11 1.09, H12 1.08
C2: C1 1.34, C3 1.47, C8 1.49
C3: C2 1.47, C4 1.34, H13 1.09
C4: C3 1.34, C5 1.49, H14 1.08
C5: C4 1.49, C6 1.53, H15 1.10, H16 1.09
C6: C5 1.53, O7 1.42, H17 1.09, H18 1.09
O7: C6 1.42, H19 0.96
C8: C2 1.49, C9 1.46, O10 1.42, H20 1.09
C9: C8 1.46, O10 1.43, H21 1.08, H22 1.08
O10: C8 1.42, C9 1.43

Double bonds: C1=C2, C3=C4

SMILES: C=C(/C=C\CCO)[C@@H]1CO1

---

atom x y z
C1 -1.85 0.42 -2.38
P2 -0.80 -0.74 -1.41
C3 -2.05 -2.07 -1.15
C4 -0.95 0.07 0.21
C5 0.08 0.38 1.01
C6 1.50 0.13 0.73
C7 2.42 -0.23 1.89
C8 2.54 1.10 1.25
O9 2.14 2.19 2.02
H10 -2.05 -0.01 -3.36
H11 -2.79 0.64 -1.88
H12 -1.31 1.36 -2.54
H13 -1.65 -2.81 -0.46
H14 -2.99 -1.67 -0.76
H15 -2.24 -2.56 -2.10
H16 -1.95 0.32 0.56
H17 -0.12 0.86 1.96
H18 1.72 -0.33 -0.22
H19 3.19 -0.96 1.72
H20 1.97 -0.23 2.87
H21 3.40 1.28 0.61
H22 1.77 2.85 1.44

Bonds of each atom but hydrogen, with their lengths:
C1: P2 1.84, H10 1.09, H11 1.09, H12 1.10
P2: C1 1.84, C3 1.84, C4 1.82
C3: P2 1.84, H13 1.09, H14 1.09, H15 1.09
C4: P2 1.82, C5 1.34, H16 1.09
C5: C4 1.34, C6 1.47, H17 1.08
C6: C5 1.47, C7 1.52, C8 1.51, H18 1.08
C7: C6 1.52, C8 1.48, H19 1.07, H20 1.08
C8: C6 1.51, C7 1.48, O9 1.39, H21 1.09
O9: C8 1.39, H22 0.95

Double bond: C4=C5

SMILES: CP(C)/C=C\[C@@H]1C[C@@H]1O